## Calculated effects of one substituent (isolated molecules, 298.15 K, from a machine-learned potential, ±0.02 eV)

### Bond dissociation enthalpy

substituent: molecule; product; bond dissociation enthalpy (eV)
- carboxy: CC(=O)NC(=O)C(=O)C(=O)O; CC(=O)N[C]=O + O=[C]C(=O)O; 3.287
- isopropenyl: C=C(C)C(=O)C(=O)NC(C)=O; C=C(C)[C]=O + CC(=O)N[C]=O; 3.320
- H: CC(=O)NC(=O)C=O; CC(=O)N[C]=O + [CH]=O; 3.335
- methoxymethyl: COCC(=O)C(=O)NC(C)=O; COC[C]=O + CC(=O)N[C]=O; 3.351
- 4-aminophenyl: CC(=O)NC(=O)C(=O)c1ccc(N)cc1; CC(=O)N[C]=O + Nc1ccc([C]=O)cc1; 3.377
- cyclobutyl: CC(=O)NC(=O)C(=O)C1CCC1; CC(=O)N[C]=O + O=[C]C1CCC1; 3.428

- methoxycarbonyl: COC(=O)BCS(C)(=O)=O; [BH]C(=O)OC + [CH2]S(C)(=O)=O; 4.554
- 2-thienyl: CS(=O)(=O)CBc1cccs1; [CH2]S(C)(=O)=O + [BH]c1cccs1; 4.639
- H: BCS(C)(=O)=O; [BH2] + [CH2]S(C)(=O)=O; 4.658
- 4-cyanophenyl: CS(=O)(=O)CBc1ccc(C#N)cc1; [CH2]S(C)(=O)=O + [BH]c1ccc(C#N)cc1; 4.667
- isopropenyl: C=C(C)BCS(C)(=O)=O; [BH]C(=C)C + [CH2]S(C)(=O)=O; 4.672
- cyclopropyl: CS(=O)(=O)CBC1CC1; [CH2]S(C)(=O)=O + [BH]C1CC1; 4.673
- methoxy: COBCS(C)(=O)=O; [BH]OC + [CH2]S(C)(=O)=O; 4.697
- oxiranyl: CS(=O)(=O)CBC1CO1; [CH2]S(C)(=O)=O + [BH]C1CO1; 4.738
- amino: CS(=O)(=O)CBN; [CH2]S(C)(=O)=O + [BH]N; 4.798

### Deprotonation enthalpy

substituent: molecule; product; deprotonation enthalpy (eV)
- phenoxy: O=C(COC(F)(F)F)NCOc1ccccc1; O=C([CH-]OC(F)(F)F)NCOc1ccccc1; 15.421
- acetyl: CC(=O)CNC(=O)COC(F)(F)F; CC(=O)CNC(=O)[CH-]OC(F)(F)F; 15.597
- 2-thienyl: O=C(COC(F)(F)F)NCc1cccs1; O=C([CH-]OC(F)(F)F)NCc1cccs1; 15.632
- 4-methylphenyl: Cc1ccc(CNC(=O)COC(F)(F)F)cc1; Cc1ccc(CNC(=O)[CH-]OC(F)(F)F)cc1; 15.704
- aminomethyl: NCCNC(=O)COC(F)(F)F; NCCNC(=O)[CH-]OC(F)(F)F; 15.858
- H: CNC(=O)COC(F)(F)F; CNC(=O)[CH-]OC(F)(F)F; 15.860